# Reaction thermochemistry, computed (isolated molecules, 298.15 K, from a machine-learned potential, ±3 kJ/mol)

reaction	type	ΔH (kJ/mol)	Gibbs energy of reaction (kJ/mol)
O=CC1CCCC1=O + [H][H] = O=CC1CCCC1O	hydrogenation of the C=O bond	-56.6	-19.8
O=CC1CCCC1=O + C#N = N#CC(O)C1CCCC1=O	addition of hydrogen cyanide to the carbonyl group	-65.9	-17.5
C=CC1CCC(=O)CC1 + O = CC(O)C1CCC(=O)CC1	addition of water to the C=C bond	-46.9	0.3
C=CC1CCC(=O)CC1 + BrBr = O=C1CCC(C(Br)CBr)CC1	addition of bromine to the C=C bond	-122.8	-73.2